**Computed geometry and vibrations of CSCN(c1nonc1/N=C/n1cnnc1C)[Si](C)(C)C, C11H19N7OSSi (isolated molecules, Å, at the energy minimum)**

40
CSCN(c1nonc1/N=C/n1cnnc1C)[Si](C)(C)C
C -0.8448 -1.9356 2.3322
S 0.5777 -1.5097 1.3164
C -0.2440 -1.3544 -0.2923
N -1.2964 -0.3500 -0.3437
C -0.9449 0.9234 0.0406
N -1.8039 1.7606 0.5627
O -1.1169 2.9394 0.7655
N 0.1913 2.8107 0.3994
C 0.3226 1.5935 -0.0459
N 1.5075 1.0979 -0.5814
C 2.5675 1.3981 0.0524
N 3.8052 1.0154 -0.4277
C 4.0952 0.3609 -1.6052
N 5.3695 0.1580 -1.7108
N 5.9722 0.6895 -0.5681
C 5.0348 1.1920 0.1784
C 5.2324 1.8568 1.4900
Si -2.9854 -0.7143 -0.7325
C -3.5816 0.5650 -1.9405
C -3.0034 -2.4002 -1.5257
C -4.0624 -0.7266 0.7846
H -0.4797 -2.0726 3.3468
H -1.3033 -2.8625 1.9914
H -1.5747 -1.1292 2.3225
H 0.5621 -1.1318 -0.9898
H -0.6757 -2.3139 -0.5599
H 2.5862 1.9525 0.9873
H 3.3373 0.0812 -2.3136
H 4.7074 1.3286 2.2851
H 6.2954 1.8527 1.7087
H 4.8815 2.8880 1.4703
H -3.5544 1.5646 -1.5098
H -4.6130 0.3503 -2.2259
H -2.9745 0.5623 -2.8464
H -4.0166 -2.5935 -1.8842
H -2.7511 -3.2023 -0.8312
H -2.3340 -2.4626 -2.3840
H -5.1077 -0.8571 0.4969
H -3.8014 -1.5406 1.4617
H -3.9761 0.2153 1.3256

Harmonic vibrations (cm^-1): 15, 16, 34, 44, 59, 71, 81, 98, 113, 130, 138, 162, 164, 166, 175, 189, 193, 206, 210, 214, 231, 236, 250, 259, 289, 314, 324, 340, 401, 449, 503, 560, 576, 606, 644, 651, 674, 674, 684, 696, 701, 706, 743, 757, 765, 774, 783, 823, 855, 868, 871, 871, 898, 906, 948, 956, 966, 981, 988, 996, 1022, 1032, 1053, 1072, 1148, 1193, 1222, 1261, 1289, 1292, 1298, 1316, 1332, 1359, 1374, 1404, 1420, 1439, 1454, 1458, 1462, 1464, 1466, 1471, 1474, 1482, 1490, 1492, 1495, 1497, 1539, 1560, 1593, 1603, 1709, 3028, 3029, 3032, 3042, 3050, 3075, 3105, 3108, 3112, 3117, 3118, 3128, 3132, 3133, 3137, 3144, 3150, 3164, 3289
Zero-point energy: 194.9 kcal/mol
Entropy at 298.15 K (vibrations below 60 cm^-1 counted as 60): 686.5 J/(mol K)
Rotational constants (GHz): 0.483, 0.142, 0.134